Geometry and vibrations, computed (isolated molecules, Å, at the energy minimum)

**CC(C)CCl, C4H9Cl**

14
C4H9Cl
C 0.833 -0.245 -1.155
C -0.323 0.085 -0.223
C -0.745 -1.143 0.577
C 0.036 1.192 0.752
Cl 0.382 2.742 -0.070
H 1.696 -0.587 -0.581
H 0.552 -1.041 -1.844
H 1.135 0.623 -1.738
H -1.173 0.429 -0.817
H 0.081 -1.501 1.195
H -1.034 -1.953 -0.091
H -1.588 -0.927 1.232
H 0.929 0.936 1.320
H -0.780 1.390 1.441

Harmonic vibrations (cm^-1): 112, 214, 225, 254, 334, 404, 424, 761, 836, 889, 936, 973, 979, 1116, 1150, 1208, 1252, 1293, 1361, 1385, 1408, 1424, 1485, 1496, 1502, 1511, 1519, 3031, 3033, 3044, 3075, 3103, 3108, 3118, 3132, 3139
Zero-point energy: 77.5 kcal/mol
Entropy at 298.15 K (vibrations below 60 cm^-1 counted as 60): 332.4 J/(mol K)
Rotational constants (GHz): 7.627, 2.164, 1.811

**C[Si](C)(C)CCl, C4H11ClSi**

17
C4H11ClSi
C -0.085 1.861 -0.430
Si -0.022 0.034 -0.047
C -1.740 -0.674 0.070
C 0.987 -0.870 -1.325
C 0.823 -0.149 1.630
Cl 0.931 -1.882 2.094
H 0.915 2.293 -0.479
H -0.568 2.036 -1.393
H -0.650 2.407 0.327
H -2.322 -0.170 0.843
H -1.705 -1.735 0.315
H -2.273 -0.561 -0.875
H 2.006 -0.483 -1.369
H 1.042 -1.934 -1.094
H 0.545 -0.762 -2.316
H 1.841 0.236 1.624
H 0.275 0.353 2.425

Harmonic vibrations (cm^-1): 68, 118, 139, 155, 158, 184, 188, 219, 224, 282, 592, 658, 658, 680, 707, 715, 768, 774, 808, 867, 877, 887, 1127, 1201, 1290, 1291, 1298, 1445, 1456, 1461, 1461, 1470, 1471, 1478, 3028, 3031, 3031, 3067, 3110, 3112, 3113, 3113, 3120, 3122, 3128
Zero-point energy: 87.4 kcal/mol
Entropy at 298.15 K (vibrations below 60 cm^-1 counted as 60): 408.5 J/(mol K)
Rotational constants (GHz): 3.103, 1.314, 1.313

**dichloromethane (ClCCl), CH2Cl2**

5
CH2Cl2
Cl -0.339 1.373 0.915
C 0.129 -0.008 -0.077
Cl -1.089 -1.284 -0.062
H 0.249 0.333 -1.097
H 1.050 -0.414 0.321

Harmonic vibrations (cm^-1): 286, 731, 781, 911, 1184, 1295, 1476, 3128, 3207
Zero-point energy: 18.6 kcal/mol
Entropy at 298.15 K (vibrations below 60 cm^-1 counted as 60): 269.6 J/(mol K)
Rotational constants (GHz): 32.302, 3.335, 3.082

**[SiH3]CCl, CH5ClSi**

8
CH5ClSi
Si -0.663 0.236 -0.622
C 0.651 -0.401 0.558
Cl 1.223 0.952 1.585
H -1.123 -0.883 -1.469
H -0.083 1.294 -1.466
H -1.795 0.768 0.154
H 0.271 -1.171 1.224
H 1.518 -0.795 0.034

Harmonic vibrations (cm^-1): 164, 187, 510, 564, 733, 783, 834, 941, 961, 965, 1133, 1206, 1448, 2250, 2275, 2280, 3083, 3146
Zero-point energy: 33.5 kcal/mol
Entropy at 298.15 K (vibrations below 60 cm^-1 counted as 60): 296.9 J/(mol K)
Rotational constants (GHz): 21.855, 3.226, 2.959

**BrCCc1ccncc1, C7H8BrN**

17
C7H8BrN
Br -1.139 -1.305 -3.705
C -0.817 -1.094 -1.799
C -0.052 0.187 -1.517
C 0.181 0.321 -0.038
C 1.309 -0.220 0.571
C 1.457 -0.110 1.948
N 0.569 0.489 2.745
C -0.512 1.004 2.156
C -0.749 0.946 0.788
H -0.263 -1.973 -1.487
H -1.794 -1.093 -1.326
H -0.621 1.038 -1.889
H 0.898 0.165 -2.050
H 2.071 -0.715 -0.017
H 2.330 -0.522 2.437
H -1.224 1.490 2.811
H -1.644 1.391 0.374

Harmonic vibrations (cm^-1): 34, 73, 82, 193, 264, 342, 383, 516, 552, 678, 681, 762, 763, 816, 859, 885, 979, 980, 1004, 1009, 1060, 1091, 1098, 1136, 1231, 1241, 1252, 1265, 1305, 1350, 1371, 1446, 1486, 1502, 1532, 1612, 1648, 3063, 3099, 3113, 3168, 3172, 3172, 3188, 3191
Zero-point energy: 85.3 kcal/mol
Entropy at 298.15 K (vibrations below 60 cm^-1 counted as 60): 394.7 J/(mol K)
Rotational constants (GHz): 4.662, 0.379, 0.362

**ethylacetylene (C#CCC), C4H6**

10
C4H6
C 0.563 2.120 -0.664
C 0.058 1.160 -0.139
C -0.535 -0.024 0.480
C 0.116 -1.319 -0.004
H 1.005 2.969 -1.122
H -1.603 -0.039 0.260
H -0.440 0.060 1.563
H 1.178 -1.325 0.230
H -0.349 -2.178 0.477
H 0.006 -1.424 -1.081

Harmonic vibrations (cm^-1): 195, 220, 350, 511, 645, 649, 789, 853, 1037, 1098, 1114, 1298, 1358, 1417, 1489, 1505, 1514, 2176, 3051, 3052, 3088, 3132, 3137, 3465
Zero-point energy: 53.1 kcal/mol
Entropy at 298.15 K (vibrations below 60 cm^-1 counted as 60): 289.7 J/(mol K)
Rotational constants (GHz): 27.406, 4.565, 4.111